Proton affinities, computed (gas phase, 298.15 K, machine-learned potential, ±1.9 kJ/mol)

C#CCP(C)(C)=O:

| ion formed | atom | proton affinity (kJ/mol) |
| --- | --- | --- |
| C#CCP(C)(C)=[OH+] | O | 913.4 |

CC(=O)CP(C)(C)=O:

| ion formed | atom | proton affinity (kJ/mol) |
| --- | --- | --- |
| CC(=O)CP(C)(C)=[OH+] | O | 931.9 |

CC(C)(C)CP(C)(C)=O:

| ion formed | atom | proton affinity (kJ/mol) |
| --- | --- | --- |
| CC(C)(C)CP(C)(C)=[OH+] | O | 930.4 |

CC(C)CP(C)(C)=O:

| ion formed | atom | proton affinity (kJ/mol) |
| --- | --- | --- |
| CC(C)CP(C)(C)=[OH+] | O | 932.1 |